Relaxed molecules: computed positions (Å); atoms in the order of the SMILES, hydrogens last

# O=CC[C@@H](O)[C@@H](O)C1CCC1

25
O=CC[C@@H](O)[C@@H](O)C1CCC1
O -3.112 0.271 2.541
C -3.102 0.565 1.366
C -2.010 0.195 0.408
C -0.824 -0.491 1.068
O -1.238 -1.652 1.775
C 0.204 -0.990 0.063
O -0.373 -1.974 -0.780
C 0.779 0.090 -0.813
C 2.042 -0.239 -1.636
C 2.559 1.184 -1.327
C 1.572 1.233 -0.140
H -3.938 1.142 0.940
H -1.701 1.111 -0.101
H -2.440 -0.453 -0.362
H -0.335 0.211 1.753
H -1.870 -1.357 2.440
H 1.018 -1.437 0.649
H -0.777 -2.625 -0.198
H 0.004 0.489 -1.470
H 1.911 -0.526 -2.676
H 2.639 -0.997 -1.129
H 2.273 1.888 -2.107
H 3.618 1.308 -1.110
H 1.056 2.169 0.064
H 2.045 0.884 0.779

Bonds of each atom but hydrogen, with their lengths:
O1: C2 1.211
C2: O1 1.211, C3 1.499, H12 1.101
C3: C2 1.499, C4 1.521, H13 1.093, H14 1.094
C4: C3 1.521, O5 1.421, C6 1.522, H15 1.096
O5: C4 1.421, H16 0.964
C6: C4 1.522, O7 1.418, C8 1.505, H17 1.098
O7: C6 1.418, H18 0.962
C8: C6 1.505, C9 1.543, C11 1.545, H19 1.092
C9: C8 1.543, C10 1.545, H20 1.087, H21 1.090
C10: C9 1.545, C11 1.545, H22 1.089, H23 1.088
C11: C8 1.545, C10 1.545, H24 1.088, H25 1.091

Double bond: O1=C2

C4 [C@@H]: H15, O5, C6 clockwise seen from C3
C6 [C@@H]: H17, O7, C8 clockwise seen from C4

# CCCN(C)C(=O)CS(C)(=O)=O

27
CCCN(C)C(=O)CS(C)(=O)=O
C -0.079 -1.493 -1.964
C -1.545 -1.094 -1.866
C -1.741 0.336 -1.380
N -1.201 0.556 -0.043
C -1.914 -0.041 1.080
C -0.013 1.182 0.083
O 0.639 1.609 -0.864
C 0.545 1.350 1.484
S 1.729 0.071 1.869
C 3.054 0.355 0.744
O 2.194 0.314 3.201
O 1.122 -1.190 1.544
H 0.462 -0.817 -2.625
H 0.020 -2.506 -2.351
H 0.399 -1.464 -0.984
H -2.026 -1.177 -2.844
H -2.073 -1.784 -1.204
H -2.804 0.586 -1.354
H -1.237 1.033 -2.044
H -2.266 0.719 1.778
H -1.296 -0.767 1.605
H -2.784 -0.557 0.685
H -0.183 1.281 2.289
H 1.066 2.302 1.542
H 3.517 1.307 0.983
H 2.665 0.351 -0.271
H 3.751 -0.464 0.908

Bonds of each atom but hydrogen, with their lengths:
C1: C2 1.522, H13 1.089, H14 1.089, H15 1.091
C2: C1 1.522, C3 1.523, H16 1.093, H17 1.092
C3: C2 1.523, N4 1.459, H18 1.092, H19 1.087
N4: C3 1.459, C5 1.458, C6 1.349
C5: N4 1.458, H20 1.090, H21 1.088, H22 1.086
C6: N4 1.349, O7 1.226, C8 1.517
O7: C6 1.226
C8: C6 1.517, S9 1.785, H23 1.088, H24 1.087
S9: C8 1.785, C10 1.761, O11 1.432, O12 1.437
C10: S9 1.761, H25 1.085, H26 1.087, H27 1.088
O11: S9 1.432
O12: S9 1.437

Double bonds: C6=O7, S9=O11, S9=O12

# CO[C@@H]1O[C@@H]1O

12
CO[C@@H]1O[C@@H]1O
C -0.330 1.801 -0.148
O 0.050 0.631 0.568
C 0.595 -0.323 -0.254
O -0.328 -1.074 -1.044
C 0.276 -1.695 0.098
O -0.518 -1.970 1.171
H 0.537 2.235 -0.650
H -1.097 1.563 -0.884
H -0.718 2.504 0.580
H 1.496 -0.016 -0.774
H 0.928 -2.525 -0.132
H -0.892 -1.133 1.468

Bonds of each atom but hydrogen, with their lengths:
C1: O2 1.423, H7 1.092, H8 1.089, H9 1.084
O2: C1 1.423, C3 1.372
C3: O2 1.372, O4 1.428, C5 1.452, H10 1.085
O4: C3 1.428, C5 1.433
C5: C3 1.452, O4 1.433, O6 1.363, H11 1.080
O6: C5 1.363, H12 0.964

# FC(F)(F)c1ccc(/C=C/C=C/C=C\CCl)cc1

30
FC(F)(F)c1ccc(/C=C/C=C/C=C\CCl)cc1
F -5.383 0.187 3.966
C -4.370 1.049 3.827
F -4.880 2.192 3.356
F -3.913 1.310 5.062
C -3.291 0.508 2.939
C -2.498 1.383 2.201
C -1.475 0.889 1.410
C -1.224 -0.487 1.337
C -0.173 -1.061 0.499
C 0.576 -0.397 -0.404
C 1.588 -1.032 -1.210
C 2.325 -0.373 -2.130
C 3.339 -1.023 -2.931
C 4.105 -0.448 -3.876
C 4.036 0.978 -4.286
Cl 5.509 1.859 -3.742
C -2.024 -1.347 2.097
C -3.052 -0.858 2.891
H -2.686 2.446 2.242
H -0.866 1.582 0.848
H -0.008 -2.127 0.615
H 0.424 0.664 -0.564
H 1.753 -2.094 -1.060
H 2.154 0.688 -2.262
H 3.488 -2.078 -2.735
H 4.848 -1.050 -4.383
H 3.191 1.505 -3.861
H 4.017 1.083 -5.367
H -1.842 -2.413 2.056
H -3.668 -1.536 3.464

Bonds of each atom but hydrogen, with their lengths:
F1: C2 1.337
C2: F1 1.337, F3 1.337, F4 1.342, C5 1.498
F3: C2 1.337
F4: C2 1.342
C5: C2 1.498, C6 1.393, C18 1.388
C6: C5 1.393, C7 1.384, H19 1.080
C7: C6 1.384, C8 1.401, H20 1.080
C8: C7 1.401, C9 1.462, C17 1.399
C9: C8 1.462, C10 1.348, H21 1.085
C10: C9 1.348, C11 1.441, H22 1.084
C11: C10 1.441, C12 1.350, H23 1.085
C12: C11 1.350, C13 1.446, H24 1.083
C13: C12 1.446, C14 1.346, H25 1.083
C14: C13 1.346, C15 1.485, H26 1.082
C15: C14 1.485, Cl16 1.801, H27 1.083, H28 1.086
Cl16: C15 1.801
C17: C8 1.399, C18 1.388, H29 1.082
C18: C5 1.388, C17 1.388, H30 1.080

Double bonds: C9=C10, C11=C12, C13=C14
Aromatic bonds: C5:C6, C5:C18, C6:C7, C7:C8, C8:C17, C17:C18

C9=C10 E: C8 and C11 on opposite sides
C11=C12 E: C10 and C13 on opposite sides
C13=C14 Z: C12 and C15 on the same side

# C=CCc1ccccc1

19
C=CCc1ccccc1
C -0.851 -0.347 2.388
C -1.162 0.876 1.965
C -0.829 1.451 0.613
C -0.083 0.511 -0.291
C -0.770 -0.364 -1.131
C -0.081 -1.260 -1.941
C 1.309 -1.293 -1.919
C 2.004 -0.426 -1.085
C 1.310 0.468 -0.276
H -0.314 -1.045 1.760
H -1.129 -0.675 3.379
H -1.703 1.542 2.629
H -1.758 1.766 0.130
H -0.244 2.362 0.758
H -1.852 -0.342 -1.149
H -0.629 -1.930 -2.589
H 1.845 -1.988 -2.551
H 3.084 -0.444 -1.063
H 1.854 1.140 0.375

Bonds of each atom but hydrogen, with their lengths:
C1: C2 1.331, H10 1.082, H11 1.080
C2: C1 1.331, C3 1.506, H12 1.085
C3: C2 1.506, C4 1.502, H13 1.093, H14 1.092
C4: C3 1.502, C5 1.394, C9 1.394
C5: C4 1.394, C6 1.391, H15 1.082
C6: C5 1.391, C7 1.391, H16 1.081
C7: C6 1.391, C8 1.389, H17 1.082
C8: C7 1.389, C9 1.391, H18 1.080
C9: C4 1.394, C8 1.391, H19 1.082

Double bond: C1=C2
Aromatic bonds: C4:C5, C4:C9, C5:C6, C6:C7, C7:C8, C8:C9

# CS(=O)(=O)[C@@H]1CCC[C@@H](C=[N+]=[N-])C1

27
CS(=O)(=O)[C@@H]1CCC[C@@H](C=[N+]=[N-])C1
C -1.235 2.166 1.999
S -0.303 0.691 2.284
O 1.019 1.071 2.702
O -1.095 -0.167 3.119
C -0.187 -0.075 0.674
C 0.406 -1.473 0.844
C 0.505 -2.160 -0.515
C 1.325 -1.332 -1.497
C 0.773 0.089 -1.654
C -0.550 0.050 -2.380
N -1.509 0.845 -2.030
N -2.326 1.550 -1.650
C 0.653 0.764 -0.285
H -2.189 1.907 1.546
H -1.391 2.598 2.986
H -0.668 2.849 1.376
H -1.223 -0.156 0.332
H 1.400 -1.380 1.287
H -0.208 -2.052 1.530
H 0.956 -3.145 -0.394
H -0.500 -2.316 -0.915
H 1.360 -1.822 -2.472
H 2.355 -1.259 -1.139
H 1.487 0.668 -2.247
H -0.738 -0.557 -3.250
H 0.238 1.767 -0.399
H 1.650 0.880 0.143

Bonds of each atom but hydrogen, with their lengths:
C1: S2 1.768, H14 1.087, H15 1.089, H16 1.084
S2: C1 1.768, O3 1.438, O4 1.435, C5 1.787
O3: S2 1.438
O4: S2 1.435
C5: S2 1.787, C6 1.528, C13 1.526, H17 1.094
C6: C5 1.528, C7 1.526, H18 1.092, H19 1.088
C7: C6 1.526, C8 1.524, H20 1.090, H21 1.093
C8: C7 1.524, C9 1.533, H22 1.092, H23 1.093
C9: C8 1.533, C10 1.510, C13 1.531, H24 1.094
C10: C9 1.510, N11 1.294, H25 1.077
N11: C10 1.294, N12 1.144
N12: N11 1.144
C13: C5 1.526, C9 1.531, H26 1.091, H27 1.091

Double bonds: S2=O3, S2=O4, C10=N11, N11=N12

C9 [C@@H]: H24, C10, C13 clockwise seen from C8